**Conformers, calculated (gas phase, atoms numbered as in the SMILES, hydrogens last, machine-learned potential, ±0.1 kcal/mol)**

CC(=O)C/C=C/C=C/C=C/[S@@](C)=O:

| conformer | shape | ΔE (kcal/mol) |
| --- | --- | --- |
| 1 | C1-C2-C4-C5 83°; C2-C4-C5-C6 -114°; C5-C6-C7-C8 -180°; C7-C8-C9-C10 -178°; C9-C10-S11-C12 -118° | 0.00 |
| 2 | C1-C2-C4-C5 165°; C2-C4-C5-C6 -132°; C5-C6-C7-C8 179°; C7-C8-C9-C10 180°; C9-C10-S11-C12 -119° | 0.04 |
| 3 | C1-C2-C4-C5 63°; C2-C4-C5-C6 106°; C5-C6-C7-C8 -180°; C7-C8-C9-C10 -180°; C9-C10-S11-C12 -119° | 0.51 |
| 4 | C1-C2-C4-C5 81°; C2-C4-C5-C6 19°; C5-C6-C7-C8 180°; C7-C8-C9-C10 -179°; C9-C10-S11-C12 -119° | 0.79 |
| 5 | C1-C2-C4-C5 -83°; C2-C4-C5-C6 -25°; C5-C6-C7-C8 179°; C7-C8-C9-C10 -180°; C9-C10-S11-C12 -118° | 0.84 |

CC(=O)C/C=C/C=C\C=C/[S@@](C)=O:

| conformer | shape | ΔE (kcal/mol) |
| --- | --- | --- |
| 1 | C1-C2-C4-C5 -172°; C2-C4-C5-C6 128°; C5-C6-C7-C8 180°; C7-C8-C9-C10 -174°; C9-C10-S11-C12 112° | 0.00 |
| 2 | C1-C2-C4-C5 168°; C2-C4-C5-C6 -133°; C5-C6-C7-C8 178°; C7-C8-C9-C10 -174°; C9-C10-S11-C12 106° | 0.10 |
| 3 | C1-C2-C4-C5 84°; C2-C4-C5-C6 -114°; C5-C6-C7-C8 180°; C7-C8-C9-C10 178°; C9-C10-S11-C12 -122° | 0.37 |
| 4 | C1-C2-C4-C5 71°; C2-C4-C5-C6 100°; C5-C6-C7-C8 179°; C7-C8-C9-C10 -174°; C9-C10-S11-C12 110° | 0.72 |

CC(=O)C/C=C/C=C\C=C\[S@@](C)=O:

| conformer | shape | ΔE (kcal/mol) |
| --- | --- | --- |
| 1 | C1-C2-C4-C5 86°; C2-C4-C5-C6 -112°; C5-C6-C7-C8 -179°; C7-C8-C9-C10 -179°; C9-C10-S11-C12 -118° | 0.00 |
| 2 | C1-C2-C4-C5 -165°; C2-C4-C5-C6 131°; C5-C6-C7-C8 -179°; C7-C8-C9-C10 -179°; C9-C10-S11-C12 -118° | 0.01 |
| 3 | C1-C2-C4-C5 -89°; C2-C4-C5-C6 116°; C5-C6-C7-C8 -179°; C7-C8-C9-C10 -179°; C9-C10-S11-C12 -119° | 0.03 |
| 4 | C1-C2-C4-C5 165°; C2-C4-C5-C6 -130°; C5-C6-C7-C8 -180°; C7-C8-C9-C10 -179°; C9-C10-S11-C12 -118° | 0.04 |
| 5 | C1-C2-C4-C5 -68°; C2-C4-C5-C6 -110°; C5-C6-C7-C8 179°; C7-C8-C9-C10 -180°; C9-C10-S11-C12 -119° | 1.19 |

CSc1ccc2cncc(S(=O)(=O)c3nc4cncnc4o3)c2c1:

| conformer | shape | ΔE (kcal/mol) |
| --- | --- | --- |
| 1 | C1-S2-C3-C4 -179°; C9-C10-S11-O12 139°; C10-S11-C14-N15 -104° | 0.00 |
| 2 | C1-S2-C3-C4 178°; C9-C10-S11-O12 -3°; C10-S11-C14-N15 105° | 0.01 |
| 3 | C1-S2-C3-C4 180°; C9-C10-S11-O12 136°; C10-S11-C14-N15 67° | 0.69 |
| 4 | C1-S2-C3-C4 -179°; C9-C10-S11-O12 -1°; C10-S11-C14-N15 63° | 0.73 |
| 5 | C1-S2-C3-C4 179°; C9-C10-S11-O12 -140°; C10-S11-C14-N15 -12° | 1.24 |

CC(=O)Nc1[nH]nc(Cl)c1C[C@@H](O)B(O)O:

| conformer | shape | ΔE (kcal/mol) |
| --- | --- | --- |
| 1 | C1-C2-N4-C5 175°; C2-N4-C5-N6 -6°; C8-C10-C11-C12 -93°; C10-C11-C12-O13 143°; C11-C12-O13-H25 -66°; hydrogen bond N4-H···O15 1.97 Å; hydrogen bond N6-H···O3 2.07 Å; hydrogen bond O16-H···O13 2.11 Å | 0.00 |
| 2 | C1-C2-N4-C5 177°; C2-N4-C5-N6 -2°; C8-C10-C11-C12 154°; C10-C11-C12-O13 71°; C11-C12-O13-H25 48°; hydrogen bond N4-H···O13 1.86 Å; hydrogen bond N6-H···O3 2.03 Å; hydrogen bond O16-H···O13 2.26 Å | 0.83 |
| 3 | C1-C2-N4-C5 -177°; C2-N4-C5-N6 5°; C8-C10-C11-C12 96°; C10-C11-C12-O13 -56°; C11-C12-O13-H25 -37°; hydrogen bond N4-H···O16 2.11 Å; hydrogen bond N6-H···O3 2.05 Å; hydrogen bond O15-H···O13 2.14 Å | 1.58 |
| 4 | C1-C2-N4-C5 179°; C2-N4-C5-N6 -1°; C8-C10-C11-C12 112°; C10-C11-C12-O13 168°; C11-C12-O13-H25 51°; hydrogen bond N6-H···O3 2.07 Å; hydrogen bond O15-H···O13 2.20 Å | 6.39 |
| 5 | C1-C2-N4-C5 -176°; C2-N4-C5-N6 -2°; C8-C10-C11-C12 94°; C10-C11-C12-O13 172°; C11-C12-O13-H25 98°; hydrogen bond N6-H···O3 2.09 Å; hydrogen bond O13-H···O15 2.22 Å | 6.92 |

C=CC1=C[C@@H]2C=CC[C@H]1C2:

| conformer | shape | ΔE (kcal/mol) |
| --- | --- | --- |
| 1 | C1-C2-C3-C4 175° | 0.00 |
| 2 | C1-C2-C3-C4 28° | 2.95 |